## Computed isomers of C14H19N3O5 (isolated molecules, 298.15 K, ±0.3 kcal/mol)

isomer                                                        ΔH relative to the lowest isomer listed (kcal/mol)
C=C(c1c[nH]c(/C=N/O)c1)[C@@H](O)[C@]1(N)COC[C@@H](C(=O)O)C1   0.0
C=C(c1c[nH]c(/C=N\O)c1)[C@@H](O)[C@@]1(N)COC[C@@H](C(=O)O)C1  3.5
C=C(c1c[nH]c(/C=N/O)c1)[C@@H](O)[C@]1(N)COC[C@H](C(=O)O)C1    3.8
C=C(c1c[nH]c(/C=N/O)c1)[C@@H](O)[C@@]1(N)COC[C@@H](C(=O)O)C1  3.9